Bonds broken and formed, computed (gas phase, 298.15 K, bond dissociation enthalpies in kcal/mol, ±0.5 kcal/mol):

NC(=O)CC(O)CF + O -> OO + NC(=O)CCCF
Broken: O-C in NC(=O)CC(O)CF 97.5, O-H in O 118.6
Formed: O-O in OO 50.1, C-H in NC(=O)CCCF 99.7
ΔH = 216.1 - 149.8 = 66.3 kcal/mol

NCCC(O)CC(=O)O + BrBr -> O=C(O)Br + NCCC(O)CBr
Broken: C-C in NCCC(O)CC(=O)O 95.4, Br-Br in BrBr 46.0
Formed: C-Br in O=C(O)Br 68.8, C-Br in NCCC(O)CBr 72.5
ΔH = 141.4 - 141.3 = 0.1 kcal/mol

NCCC(O)CC1CC1 + S -> OC(CS)CC1CC1 + CN
Broken: C-C in NCCC(O)CC1CC1 85.3, S-H in S 90.9
Formed: C-S in OC(CS)CC1CC1 76.3, C-H in CN 92.7
ΔH = 176.2 - 169.0 = 7.2 kcal/mol

NCCC(O)CF + C -> CO + NCCCCF
Broken: O-C in NCCC(O)CF 98.7, C-H in C 104.7
Formed: O-C in CO 91.8, C-H in NCCCCF 99.2
ΔH = 203.4 - 191.0 = 12.4 kcal/mol